# Computed conformers (isolated molecules, atoms numbered as in the SMILES, hydrogens last, from a machine-learned potential, ±0.4 kJ/mol)

## CC(C)(C)[C@@H]1CO[C@]2(S[C@@H]3CCNCO3)NCC[C@@H]12

conformer,shape,ΔE (kJ/mol)
1,C1-C2-C5-C6 -57°; O7-C8-S9-C10 -97°; C8-S9-C10-C11 169°; S9 on C10 axial; hydrogen bond N16-H···O15 2.22 Å,0.00
2,C1-C2-C5-C6 -172°; O7-C8-S9-C10 14°; C8-S9-C10-C11 -153°,19.64
3,C1-C2-C5-C6 65°; O7-C8-S9-C10 -57°; C8-S9-C10-C11 82°; hydrogen bond N16-H···O15 2.15 Å,22.82
4,C1-C2-C5-C6 66°; O7-C8-S9-C10 -67°; C8-S9-C10-C11 -109°; S9 on C10 equatorial,27.85

## CC(C)(C)[C@@H]1CO[C@]2(S[C@H]3CCNCO3)NCC[C@@H]12

conformer,shape,ΔE (kJ/mol)
1,C1-C2-C5-C6 -57°; O7-C8-S9-C10 -58°; C8-S9-C10-C11 167°; S9 on C10 equatorial; hydrogen bond N16-H···O15 2.16 Å,0.00
2,C1-C2-C5-C6 -56°; O7-C8-S9-C10 -37°; C8-S9-C10-C11 -45°; S9 on C10 equatorial,18.60
3,C1-C2-C5-C6 -175°; O7-C8-S9-C10 -66°; C8-S9-C10-C11 101°; S9 on C10 equatorial,21.05